Relaxed molecules, computed positions (Å). Atoms in the order of the SMILES, hydrogens last

Nc1ccc([C@@H](NC2CC2)C(=O)O)cc1

Bonds of each atom but hydrogen, with their lengths:
N1: C2 1.396, H16 1.004, H17 1.006
C2: N1 1.396, C3 1.394, C15 1.398
C3: C2 1.394, C4 1.390, H18 1.083
C4: C3 1.390, C5 1.390, H19 1.083
C5: C4 1.390, C6 1.520, C14 1.394
C6: C5 1.520, N7 1.455, C11 1.511, H20 1.091
N7: C6 1.455, C8 1.433, H21 1.013
C8: N7 1.433, C9 1.495, C10 1.501, H22 1.085
C9: C8 1.495, C10 1.506, H23 1.079, H24 1.080
C10: C8 1.501, C9 1.506, H25 1.079, H26 1.079
C11: C6 1.511, O12 1.204, O13 1.343
O12: C11 1.204
O13: C11 1.343, H27 0.965
C14: C5 1.394, C15 1.387, H28 1.084
C15: C2 1.398, C14 1.387, H29 1.081

Angles: N1–C2–C3 121°, N1–C2–C15 120°, C3–C2–C15 119°, C2–C3–C4 120°, C3–C4–C5 121°, C4–C5–C6 121°, C4–C5–C14 118°, C6–C5–C14 121°, C5–C6–N7 115°, C5–C6–C11 109°, N7–C6–C11 108°, C6–N7–C8 113°, N7–C8–C9 117°, N7–C8–C10 116°, C9–C8–C10 60°, C8–C9–C10 60°, C8–C10–C9 60°, C6–C11–O12 125°, C6–C11–O13 112°, O12–C11–O13 123°, C5–C14–C15 121°, C2–C15–C14 120°

C6 [C@@H]: H20, N7, C11 clockwise seen from C5

atom x y z
N1 2.464 -2.509 -2.779
C2 1.860 -1.642 -1.866
C3 1.443 -0.371 -2.259
C4 0.895 0.507 -1.331
C5 0.752 0.144 0.003
C6 0.099 1.088 1.000
N7 -1.169 0.636 1.551
C8 -2.130 0.277 0.551
C9 -3.570 0.379 0.940
C10 -2.968 1.397 0.007
C11 1.051 1.302 2.154
O12 1.067 0.639 3.159
O13 1.926 2.292 1.913
C14 1.174 -1.126 0.393
C15 1.721 -2.010 -0.525
H16 2.391 -3.481 -2.537
H17 2.203 -2.348 -3.737
H18 1.548 -0.069 -3.294
H19 0.569 1.487 -1.656
H20 -0.061 2.047 0.504
H21 -1.004 -0.120 2.204
H22 -1.862 -0.508 -0.149
H23 -3.772 0.698 1.951
H24 -4.258 -0.345 0.529
H25 -2.776 2.377 0.415
H26 -3.251 1.366 -1.034
H27 2.530 2.310 2.666
H28 1.077 -1.430 1.429
H29 2.051 -2.988 -0.203

CP(C)/C=N\OC(=O)CCN

Bonds of each atom but hydrogen, with their lengths:
C1: P2 1.837, H12 1.086, H13 1.089, H14 1.089
P2: C1 1.837, C3 1.838, C4 1.825
C3: P2 1.838, H15 1.089, H16 1.090, H17 1.090
C4: P2 1.825, N5 1.278, H18 1.086
N5: C4 1.278, O6 1.418
O6: N5 1.418, C7 1.370
C7: O6 1.370, O8 1.199, C9 1.502
O8: C7 1.199
C9: C7 1.502, C10 1.518, H19 1.090, H20 1.089
C10: C9 1.518, N11 1.460, H21 1.089, H22 1.095
N11: C10 1.460, H23 1.011, H24 1.012

Angles: C1–P2–C3 100°, C1–P2–C4 102°, C3–P2–C4 97°, P2–C4–N5 128°, C4–N5–O6 109°, N5–O6–C7 114°, O6–C7–O8 116°, O6–C7–C9 118°, O8–C7–C9 125°, C7–C9–C10 111°, C9–C10–N11 110°

C4=N5 Z: P2 and O6 on the same side

atom x y z
C1 -0.060 -1.995 -2.146
P2 -1.684 -1.139 -2.085
C3 -1.866 -0.686 -3.857
C4 -1.208 0.517 -1.485
N5 -0.655 0.831 -0.376
O6 -0.352 -0.353 0.343
C7 0.223 -0.135 1.567
O8 0.503 -1.110 2.207
C9 0.448 1.285 2.002
C10 1.105 1.343 3.369
N11 2.464 0.815 3.300
H12 0.231 -2.299 -1.145
H13 -0.186 -2.885 -2.761
H14 0.720 -1.369 -2.578
H15 -2.103 -1.586 -4.423
H16 -0.964 -0.236 -4.272
H17 -2.700 0.006 -3.974
H18 -1.488 1.387 -2.072
H19 -0.513 1.800 1.996
H20 1.070 1.783 1.259
H21 1.162 2.388 3.671
H22 0.471 0.822 4.094
H23 2.959 1.012 4.159
H24 2.423 -0.192 3.209